Geometry and vibrations of CC(=O)O[C@@H]1CN(S)CCO1, C6H11NO3S (calculated, isolated molecules, Å, at the energy minimum):

Vibrational wavenumbers, cm⁻¹: 53, 65, 86, 93, 147, 225, 230, 285, 314, 360, 374, 389, 421, 503, 544, 574, 608, 684, 744, 881, 902, 932, 985, 1002, 1024, 1026, 1072, 1093, 1119, 1134, 1154, 1170, 1202, 1247, 1262, 1307, 1312, 1331, 1385, 1394, 1407, 1425, 1431, 1480, 1486, 1487, 1496, 1503, 1824, 2549, 2968, 2979, 3023, 3055, 3068, 3110, 3120, 3131, 3144, 3185
Zero-point energy: 4.805 eV
Entropy at 298.15 K (vibrations below 60 cm^-1 counted as 60): 444.0 J/(mol K)
Rotational constants (GHz): 2.211, 0.478, 0.423

22
CC(=O)O[C@@H]1CN(S)CCO1
O -2.7450 -1.1024 0.4878
C 2.2730 0.1232 1.0900
H -0.9370 0.2399 1.0772
H 3.1400 2.4324 -0.4296
H -0.0409 2.1094 -0.2835
H -4.1422 -1.5069 -1.6237
O -1.2410 -0.1692 -0.9165
H 2.9502 0.2719 1.9288
H -3.3557 -0.1067 -2.3994
C -2.4116 -0.8024 -0.6237
C 0.5384 1.1934 -0.1911
C -0.3680 0.0341 0.1670
N 1.5179 1.3559 0.8784
H 1.8262 -1.9524 1.4622
H 1.0208 0.9736 -1.1536
H 0.7733 -0.8056 2.3208
H -2.6237 -1.6980 -2.5344
S 2.4816 2.7356 0.7146
O 0.3701 -1.1485 0.3231
H 2.8654 -0.1272 0.1984
C 1.3027 -1.0036 1.3835
C -3.1944 -1.0465 -1.8762